Calculated vibrations (gas phase, harmonic):

O=C(Nc1ccccc1)[C@]12COCN[C@H]1CCN2, C13H17N3O2:

Harmonic vibrations (cm^-1): 27, 36, 64, 89, 108, 154, 174, 198, 211, 272, 298, 322, 344, 372, 414, 416, 441, 502, 517, 553, 586, 625, 674, 700, 703, 722, 741, 766, 777, 799, 834, 843, 852, 878, 887, 919, 923, 935, 958, 985, 1002, 1005, 1016, 1028, 1048, 1061, 1067, 1094, 1108, 1126, 1147, 1170, 1173, 1179, 1197, 1205, 1240, 1244, 1263, 1268, 1294, 1315, 1334, 1339, 1342, 1356, 1358, 1389, 1401, 1426, 1461, 1471, 1483, 1496, 1501, 1521, 1526, 1533, 1577, 1641, 1654, 1737, 2924, 3027, 3038, 3054, 3064, 3103, 3110, 3120, 3123, 3170, 3186, 3195, 3209, 3249, 3498, 3536, 3537
Zero-point energy: 186.6 kcal/mol
Entropy at 298.15 K (vibrations below 60 cm^-1 counted as 60): 510.1 J/(mol K)
Rotational constants (GHz): 1.105, 0.224, 0.213

O=C(Nc1ccccc1)[C@]12COCN[C@@H]1CCN2, C13H17N3O2:

Harmonic vibrations (cm^-1): 31, 42, 73, 91, 138, 154, 188, 224, 266, 269, 296, 354, 370, 377, 401, 414, 443, 510, 523, 536, 578, 605, 626, 650, 700, 704, 745, 768, 797, 813, 826, 846, 857, 865, 891, 908, 924, 937, 942, 986, 1001, 1006, 1016, 1026, 1050, 1058, 1063, 1105, 1115, 1122, 1165, 1173, 1195, 1198, 1199, 1204, 1240, 1247, 1255, 1270, 1280, 1309, 1333, 1345, 1350, 1356, 1374, 1383, 1405, 1422, 1464, 1479, 1498, 1503, 1505, 1510, 1524, 1535, 1594, 1650, 1653, 1727, 3005, 3032, 3036, 3056, 3065, 3109, 3112, 3130, 3144, 3166, 3186, 3196, 3210, 3255, 3483, 3516, 3546
Zero-point energy: 187.0 kcal/mol
Entropy at 298.15 K (vibrations below 60 cm^-1 counted as 60): 503.3 J/(mol K)
Rotational constants (GHz): 0.818, 0.285, 0.242

C[C@H](C1CC1)[C@]1(S)CC[C@@](F)(C(F)(F)F)c2ncccc21, C15H17F4NS:

Harmonic vibrations (cm^-1): 24, 43, 57, 75, 114, 116, 142, 151, 171, 178, 182, 214, 235, 259, 260, 278, 297, 320, 330, 339, 349, 371, 398, 414, 449, 482, 512, 527, 542, 553, 596, 618, 628, 666, 693, 749, 773, 799, 808, 822, 838, 845, 863, 884, 940, 956, 966, 971, 980, 998, 1005, 1011, 1024, 1055, 1066, 1082, 1083, 1104, 1138, 1142, 1145, 1162, 1178, 1189, 1204, 1205, 1218, 1234, 1242, 1247, 1256, 1276, 1311, 1320, 1339, 1344, 1360, 1391, 1402, 1417, 1433, 1473, 1474, 1487, 1488, 1494, 1503, 1509, 1519, 1611, 1636, 2698, 3034, 3045, 3059, 3065, 3117, 3123, 3126, 3129, 3140, 3149, 3160, 3178, 3196, 3212, 3228, 3242
Zero-point energy: 186.5 kcal/mol
Entropy at 298.15 K (vibrations below 60 cm^-1 counted as 60): 591.2 J/(mol K)
Rotational constants (GHz): 0.515, 0.202, 0.181

C[C@H](C1CC1)[C@@]1(S)CC[C@](F)(C(F)(F)F)c2ncccc21, C15H17F4NS:

Harmonic vibrations (cm^-1): 25, 47, 52, 78, 106, 124, 137, 152, 175, 186, 207, 224, 241, 253, 268, 281, 299, 324, 332, 342, 359, 377, 401, 410, 444, 469, 515, 527, 538, 558, 598, 615, 630, 672, 693, 750, 765, 800, 803, 822, 831, 838, 872, 884, 939, 945, 970, 978, 982, 991, 1005, 1008, 1016, 1054, 1066, 1080, 1083, 1118, 1119, 1135, 1147, 1159, 1172, 1189, 1202, 1208, 1214, 1233, 1240, 1248, 1262, 1273, 1297, 1315, 1337, 1355, 1362, 1393, 1400, 1412, 1427, 1474, 1476, 1487, 1490, 1496, 1504, 1511, 1519, 1614, 1636, 2699, 3034, 3045, 3063, 3066, 3110, 3121, 3124, 3131, 3139, 3149, 3158, 3178, 3190, 3210, 3227, 3242
Zero-point energy: 186.5 kcal/mol
Entropy at 298.15 K (vibrations below 60 cm^-1 counted as 60): 588.1 J/(mol K)
Rotational constants (GHz): 0.442, 0.227, 0.212

CS(=O)(=O)/C=C(/c1ccncc1)C1CC1, C11H13NO2S:

Harmonic vibrations (cm^-1): 17, 40, 64, 74, 91, 138, 178, 195, 224, 254, 280, 297, 344, 359, 381, 417, 494, 516, 573, 628, 654, 690, 709, 745, 768, 793, 808, 830, 845, 862, 891, 911, 928, 972, 976, 982, 1004, 1006, 1008, 1057, 1090, 1091, 1102, 1148, 1151, 1173, 1211, 1229, 1240, 1250, 1259, 1347, 1352, 1357, 1373, 1414, 1438, 1459, 1463, 1473, 1510, 1528, 1595, 1635, 1657, 3057, 3148, 3159, 3162, 3172, 3174, 3177, 3196, 3196, 3200, 3216, 3239, 3255
Zero-point energy: 140.0 kcal/mol
Entropy at 298.15 K (vibrations below 60 cm^-1 counted as 60): 502.8 J/(mol K)
Rotational constants (GHz): 0.988, 0.325, 0.288

CC(=O)C[C@H]1CC[C@@H]1c1ccncc1, C12H15NO:

Harmonic vibrations (cm^-1): 38, 43, 55, 62, 102, 114, 159, 214, 232, 332, 353, 366, 385, 410, 508, 551, 559, 598, 649, 677, 751, 766, 803, 812, 845, 882, 885, 922, 948, 966, 978, 982, 996, 1004, 1010, 1055, 1092, 1096, 1111, 1123, 1126, 1170, 1223, 1233, 1244, 1254, 1256, 1264, 1267, 1278, 1292, 1317, 1346, 1381, 1396, 1404, 1448, 1470, 1476, 1488, 1490, 1509, 1533, 1606, 1646, 1765, 3036, 3039, 3043, 3057, 3064, 3075, 3105, 3110, 3122, 3137, 3162, 3168, 3172, 3190, 3195
Zero-point energy: 154.4 kcal/mol
Entropy at 298.15 K (vibrations below 60 cm^-1 counted as 60): 483.1 J/(mol K)
Rotational constants (GHz): 0.926, 0.596, 0.436